Bond dissociation enthalpies (calculated, gas phase, 298.15 K, some bonds left out, ±2 kJ/mol)

COCC#CCOC

bond: radicals formed, bond dissociation enthalpy (kJ/mol)
C-O: methyl radical ([CH3]) + COCC#CC[O], 355.4
C-O: methoxy radical (C[O]) + [CH2]C#CCOC, 302.8
C-C: [CH2]OC + [C]#CCOC, 498.7
C-H: [CH2]OCC#CCOC + hydrogen atom ([H]), 405.8
C-H: CO[CH]C#CCOC + hydrogen atom ([H]), 355.8

CC(C)(C)n1ccnc1

C-N: tert-butyl radical (C[C](C)C) + C1=CN=C[N]1, 334.2
C-H: [CH2]C(C)(C)n1ccnc1 + hydrogen atom ([H]), 427.8
C-H: CC(C)(C)n1[c]cnc1 + hydrogen atom ([H]), 496.7
C-H: CC(C)(C)n1c[c]nc1 + hydrogen atom ([H]), 487.2
C-H: CC(C)(C)n1[c]ncc1 + hydrogen atom ([H]), 484.0

CS(=O)(=O)C1CCCC(N)O1

C-S: methyl radical ([CH3]) + NC1CCCC([S](=O)=O)O1, 291.5
C-S: C[S](=O)=O + NC1CCC[CH]O1, 284.6
C-N: CS(=O)(=O)C1CCC[CH]O1 + amino radical ([NH2]), 382.4
C-H: [CH2]S(=O)(=O)C1CCCC(N)O1 + hydrogen atom ([H]), 439.3
C-H: CS(=O)(=O)[C]1CCCC(N)O1 + hydrogen atom ([H]), 394.7
C-H: CS(=O)(=O)C1[CH]CCC(N)O1 + hydrogen atom ([H]), 417.7
C-H: CS(=O)(=O)C1C[CH]CC(N)O1 + hydrogen atom ([H]), 416.2
C-H: CS(=O)(=O)C1CC[CH]C(N)O1 + hydrogen atom ([H]), 423.9
C-H: CS(=O)(=O)C1CCC[C](N)O1 + hydrogen atom ([H]), 399.9
N-H: CS(=O)(=O)C1CCCC([NH])O1 + hydrogen atom ([H]), 434.2

CCCN=C=N

C-C: methyl radical ([CH3]) + [CH2]CN=C=N, 380.4
C-C: ethyl radical ([CH2]C) + [CH2]N=C=N, 345.4
C-N: [CH2]CC + [N]=C=N, 314.2
C-H: [CH2]CCN=C=N + hydrogen atom ([H]), 425.2
C-H: C[CH]CN=C=N + hydrogen atom ([H]), 418.4
C-H: CC[CH]N=C=N + hydrogen atom ([H]), 385.5
N-H: CCCN=C=[N] + hydrogen atom ([H]), 369.9

C=CC(Br)OC=CCC(=O)O

C-C: vinyl radical ([CH]=C) + O=C(O)CC=CO[CH]Br, 416.5
C-Br: C=C[CH]OC=CCC(=O)O + bromine atom ([Br]), 230.0
C-O: C=C[CH]Br + [O]C=CCC(=O)O, 205.0
C-O: C=CC([O])Br + [CH]=CCC(=O)O, 421.1
C-C: [CH]=COC(Br)C=C + [CH2]C(=O)O, 415.5
C-C: [CH2]C=COC(Br)C=C + O=[C]O, 324.8
C-O: C=CC(Br)OC=CC[C]=O + hydroxyl radical ([OH]), 458.3
C-H: [CH]=CC(Br)OC=CCC(=O)O + hydrogen atom ([H]), 472.0
C-H: C=[C]C(Br)OC=CCC(=O)O + hydrogen atom ([H]), 460.0
C-H: C=C[C](Br)OC=CCC(=O)O + hydrogen atom ([H]), 360.1
C-H: C=CC(Br)O[C]=CCC(=O)O + hydrogen atom ([H]), 461.8
C-H: C=CC(Br)OC=[C]CC(=O)O + hydrogen atom ([H]), 465.9
C-H: C=CC(Br)OC=C[CH]C(=O)O + hydrogen atom ([H]), 336.4
O-H: C=CC(Br)OC=CCC([O])=O + hydrogen atom ([H]), 460.2

COCC1C=CC([Si](C)(C)C)C=C1

C-O: methoxy radical (C[O]) + [CH2]C1C=CC([Si](C)(C)C)C=C1, 362.7
C-C: [CH2]OC + C[Si](C)(C)C1C=C[CH]C=C1, 254.7
C-Si: COCC1C=C[CH]C=C1 + C[Si](C)C, 282.2
C-Si: COCC1C=CC([Si](C)C)C=C1 + methyl radical ([CH3]), 387.5
C-H: [CH2]OCC1C=CC([Si](C)(C)C)C=C1 + hydrogen atom ([H]), 402.2
C-H: CO[CH]C1C=CC([Si](C)(C)C)C=C1 + hydrogen atom ([H]), 398.3
C-H: COC[C]1C=CC([Si](C)(C)C)C=C1 + hydrogen atom ([H]), 308.0
C-H: COCC1[C]=CC([Si](C)(C)C)C=C1 + hydrogen atom ([H]), 459.5
C-H: COCC1C=[C]C([Si](C)(C)C)C=C1 + hydrogen atom ([H]), 456.6
C-H: COCC1C=C[C]([Si](C)(C)C)C=C1 + hydrogen atom ([H]), 319.0
C-H: [CH2][Si](C)(C)C1C=CC(COC)C=C1 + hydrogen atom ([H]), 423.0

COC(=O)C1CCN(C2CC2)CC1

C-O: methyl radical ([CH3]) + [O]C(=O)C1CCN(C2CC2)CC1, 365.4
C-O: methoxy radical (C[O]) + O=[C]C1CCN(C2CC2)CC1, 418.7
C-C: CO[C]=O + [CH]1CCN(C2CC2)CC1, 388.9
C-N: COC(=O)C1CC[N]CC1 + [CH]1CC1, 386.7
C-H: [CH2]OC(=O)C1CCN(C2CC2)CC1 + hydrogen atom ([H]), 415.1
C-H: COC(=O)[C]1CCN(C2CC2)CC1 + hydrogen atom ([H]), 381.1
C-H: COC(=O)C1[CH]CN(C2CC2)CC1 + hydrogen atom ([H]), 422.7
C-H: COC(=O)C1C[CH]N(C2CC2)CC1 + hydrogen atom ([H]), 386.6
C-H: COC(=O)C1CCN([C]2CC2)CC1 + hydrogen atom ([H]), 416.6
C-H: COC(=O)C1CCN(C2[CH]C2)CC1 + hydrogen atom ([H]), 458.1

ON=Cc1nnsc1Cl

N-O: hydroxyl radical ([OH]) + [N]=Cc1nnsc1Cl, 263.5
C-C: [CH]=NO + Clc1[c]nns1, 484.5
C-Cl: ON=Cc1[c]snn1 + chlorine atom ([Cl]), 397.1
O-H: [O]N=Cc1nnsc1Cl + hydrogen atom ([H]), 353.3